# Computed electron affinities of radicals (isolated molecules, 298.15 K, from a machine-learned potential, ±0.5 kcal/mol)

radical	anion	electron affinity (kcal/mol)
[O]OCC=Cc1ccco1	[O-]OCC=Cc1ccco1	34.4
[O]CCc1csnn1	[O-]CCc1csnn1	57.7